Bond dissociation enthalpy by substituent, calculated (isolated molecules, 298.15 K, ±2 kJ/mol)

| substituent | molecule | product | bond dissociation enthalpy (kJ/mol) |
| --- | --- | --- | --- |
| cyano | C=COC(C#N)C=C | [CH]=CC(C#N)OC=C + [H] | 470.2 |
| 4-nitrophenyl | C=COC(C=C)c1ccc([N+](=O)[O-])cc1 | [CH]=CC(OC=C)c1ccc([N+](=O)[O-])cc1 + [H] | 467.8 |
| dihydroxyboryl | C=COC(C=C)B(O)O | [CH]=CC(OC=C)B(O)O + [H] | 469.1 |
| trimethylsilyl | C=COC(C=C)[Si](C)(C)C | [CH]=CC(OC=C)[Si](C)(C)C + [H] | 465.6 |
| 4-methoxyphenyl | C=COC(C=C)c1ccc(OC)cc1 | [CH]=CC(OC=C)c1ccc(OC)cc1 + [H] | 466.9 |
| methylthio | C=COC(C=C)SC | [CH]=CC(OC=C)SC + [H] | 468.2 |
| 2-hydroxyethyl | C=COC(C=C)CCO | [CH]=CC(CCO)OC=C + [H] | 464.7 |
| benzyl | C=COC(C=C)Cc1ccccc1 | [CH]=CC(Cc1ccccc1)OC=C + [H] | 466.5 |

| substituent | molecule | product | bond dissociation enthalpy (kJ/mol) |
| --- | --- | --- | --- |
| fluoro | CC(=O)CNC(=O)NCF | CC(=O)[CH]NC(=O)NCF + [H] | 339.2 |
| isopropyl | CC(=O)CNC(=O)NCC(C)C | CC(=O)[CH]NC(=O)NCC(C)C + [H] | 332.0 |
| vinyl | C=CCNC(=O)NCC(C)=O | C=CCNC(=O)N[CH]C(C)=O + [H] | 333.7 |
| cyclopropyl | CC(=O)CNC(=O)NCC1CC1 | CC(=O)[CH]NC(=O)NCC1CC1 + [H] | 333.5 |
| carbamoyl | CC(=O)CNC(=O)NCC(N)=O | CC(=O)[CH]NC(=O)NCC(N)=O + [H] | 338.4 |
| formyl | CC(=O)CNC(=O)NCC=O | CC(=O)[CH]NC(=O)NCC=O + [H] | 335.2 |
| benzyl | CC(=O)CNC(=O)NCCc1ccccc1 | CC(=O)[CH]NC(=O)NCCc1ccccc1 + [H] | 334.6 |
| mercapto | CC(=O)CNC(=O)NCS | CC(=O)[CH]NC(=O)NCS + [H] | 333.9 |

| substituent | molecule | product | bond dissociation enthalpy (kJ/mol) |
| --- | --- | --- | --- |
| difluoromethyl | O=C(O)CNC(=O)NC(F)F | O=C(O)C[N]C(=O)NC(F)F + [H] | 446.0 |
| fluoromethyl | O=C(O)CNC(=O)NCF | O=C(O)C[N]C(=O)NCF + [H] | 442.5 |
| aminomethyl | NCNC(=O)NCC(=O)O | NCNC(=O)[N]CC(=O)O + [H] | 435.0 |
| propargyl | C#CCNC(=O)NCC(=O)O | C#CCNC(=O)[N]CC(=O)O + [H] | 433.2 |
| dihydroxyboryl | O=C(O)CNC(=O)NB(O)O | O=C(O)C[N]C(=O)NB(O)O + [H] | 447.3 |
| vinyl | C=CNC(=O)NCC(=O)O | C=CNC(=O)[N]CC(=O)O + [H] | 437.5 |
| 4-(trifluoromethyl)phenyl | O=C(O)CNC(=O)Nc1ccc(C(F)(F)F)cc1 | O=C(O)C[N]C(=O)Nc1ccc(C(F)(F)F)cc1 + [H] | 434.1 |
| hydroxymethyl | O=C(O)CNC(=O)NCO | O=C(O)C[N]C(=O)NCO + [H] | 441.1 |